Computed effects of one substituent (gas phase, 298.15 K, machine-learned potential, ±0.5 kcal/mol)

Bond dissociation enthalpy

substituent	molecule	product	bond dissociation enthalpy (kcal/mol)
4-methylphenyl	COC(CC=O)Cc1ccc(C)cc1	COC([CH]c1ccc(C)cc1)CC=O + [H]	89.7
methoxy	COCC(CC=O)OC	CO[CH]C(CC=O)OC + [H]	94.2
dimethylphosphino	COC(CC=O)CP(C)C	COC([CH]P(C)C)CC=O + [H]	95.6
methoxycarbonyl	COC(=O)CC(CC=O)OC	COC(=O)[CH]C(CC=O)OC + [H]	95.8
2-hydroxyethyl	COC(CC=O)CCCO	COC([CH]CCO)CC=O + [H]	97.7
hydroxymethyl	COC(CC=O)CCO	COC([CH]CO)CC=O + [H]	99.1
acetoxy	COC(CC=O)COC(C)=O	COC([CH]OC(C)=O)CC=O + [H]	99.6
H	COC(C)CC=O	[CH2]C(CC=O)OC + [H]	101.9

substituent	molecule	product	bond dissociation enthalpy (kcal/mol)
isopropyl	C=CCNC(=O)NCC(C)C	C=CC[NH] + CC(C)CN[C]=O	93.8
tert-butyl	C=CCNC(=O)NCC(C)(C)C	C=CC[NH] + CC(C)(C)CN[C]=O	93.9
methyl	C=CCNC(=O)NCC	C=CC[NH] + CCN[C]=O	93.9
ethyl	C=CCNC(=O)NCCC	C=CC[NH] + CCCN[C]=O	94.0
H	C=CCNC(=O)NC	C=CC[NH] + CN[C]=O	94.1
cyclopropyl	C=CCNC(=O)NCC1CC1	C=CC[NH] + O=[C]NCC1CC1	94.1
aminomethyl	C=CCNC(=O)NCCN	C=CC[NH] + NCCN[C]=O	94.2
vinyl	C=CCNC(=O)NCC=C	C=CC[NH] + C=CCN[C]=O	94.3
amino	C=CCNC(=O)NCN	C=CC[NH] + NCN[C]=O	94.3
ethynyl	C#CCNC(=O)NCC=C	C#CCN[C]=O + C=CC[NH]	94.4
methoxycarbonyl	C=CCNC(=O)NCC(=O)OC	C=CC[NH] + COC(=O)CN[C]=O	94.6
methylthio	C=CCNC(=O)NCSC	C=CC[NH] + CSCN[C]=O	94.7
phenyl	C=CCNC(=O)NCc1ccccc1	C=CC[NH] + O=[C]NCc1ccccc1	94.8
acetyl	C=CCNC(=O)NCC(C)=O	C=CC[NH] + CC(=O)CN[C]=O	94.8
benzyl	C=CCNC(=O)NCCc1ccccc1	C=CC[NH] + O=[C]NCCc1ccccc1	94.9
carboxy	C=CCNC(=O)NCC(=O)O	C=CC[NH] + O=[C]NCC(=O)O	95.0
methoxy	C=CCNC(=O)NCOC	C=CC[NH] + COCN[C]=O	95.0
hydroxymethyl	C=CCNC(=O)NCCO	C=CC[NH] + O=[C]NCCO	95.3
formyl	C=CCNC(=O)NCC=O	C=CC[NH] + O=[C]NCC=O	95.4
dimethylamino	C=CCNC(=O)NCN(C)C	C=CC[NH] + CN(C)CN[C]=O	95.7
acetoxy	C=CCNC(=O)NCOC(C)=O	C=CC[NH] + CC(=O)OCN[C]=O	95.8
trifluoromethyl	C=CCNC(=O)NCC(F)(F)F	C=CC[NH] + O=[C]NCC(F)(F)F	95.9
carbamoyl	C=CCNC(=O)NCC(N)=O	C=CC[NH] + NC(=O)CN[C]=O	96.2
fluoro	C=CCNC(=O)NCF	C=CC[NH] + O=[C]NCF	96.2
acetamido	C=CCNC(=O)NCNC(C)=O	C=CC[NH] + CC(=O)NCN[C]=O	96.3
mercapto	C=CCNC(=O)NCS	C=CC[NH] + O=[C]NCS	96.3
cyano	C=CCNC(=O)NCC#N	C=CC[NH] + N#CCN[C]=O	96.5
chloro	C=CCNC(=O)NCCl	C=CC[NH] + O=[C]NCCl	96.6
hydroxy	C=CCNC(=O)NCO	C=CC[NH] + O=[C]NCO	96.9
bromo	C=CCNC(=O)NCBr	C=CC[NH] + O=[C]NCBr	97.0
methylsulfonyl	C=CCNC(=O)NCS(C)(=O)=O	C=CC[NH] + CS(=O)(=O)CN[C]=O	97.5
nitro	C=CCNC(=O)NC[N+](=O)[O-]	C=CC[NH] + O=[C]NC[N+](=O)[O-]	98.8

Loss of water

substituent	molecule	product	reaction enthalpy (kcal/mol)
H	CN(C)CC(O)C#N	CN(C)C=CC#N + O	-1.3
4-chlorophenyl	CN(C)CC(O)(C#N)c1ccc(Cl)cc1	CN(C)C=C(C#N)c1ccc(Cl)cc1 + O	0.0
4-fluorophenyl	CN(C)CC(O)(C#N)c1ccc(F)cc1	CN(C)C=C(C#N)c1ccc(F)cc1 + O	0.3
4-aminophenyl	CN(C)CC(O)(C#N)c1ccc(N)cc1	CN(C)C=C(C#N)c1ccc(N)cc1 + O	0.8
2-thienyl	CN(C)CC(O)(C#N)c1cccs1	CN(C)C=C(C#N)c1cccs1 + O	1.1
4-methoxyphenyl	COc1ccc(C(O)(C#N)CN(C)C)cc1	COc1ccc(C(C#N)=CN(C)C)cc1 + O	1.3
methylthio	CSC(O)(C#N)CN(C)C	CSC(C#N)=CN(C)C + O	1.6